## Conformers (computed, gas phase, atoms numbered as in the SMILES, hydrogens last, from a machine-learned potential, ±0.4 kJ/mol)

### C[S@@](=O)CBCF

| conformer | shape | relative energy (kJ/mol) |
| --- | --- | --- |
| 1 | C1-S2-C4-B5 66°; S2-C4-B5-C6 -159°; C4-B5-C6-F7 1° | 0.00 |
| 2 | C1-S2-C4-B5 -66°; S2-C4-B5-C6 -176°; C4-B5-C6-F7 -1° | 0.86 |
| 3 | C1-S2-C4-B5 -169°; S2-C4-B5-C6 5°; C4-B5-C6-F7 -174° | 1.05 |
| 4 | C1-S2-C4-B5 -53°; S2-C4-B5-C6 -75°; C4-B5-C6-F7 179° | 2.60 |

### C[S@@](=O)CBS

| conformer | shape | relative energy (kJ/mol) |
| --- | --- | --- |
| 1 | C1-S2-C4-B5 -61°; S2-C4-B5-S6 -31°; C4-B5-S6-H13 2° | 0.00 |
| 2 | C1-S2-C4-B5 -174°; S2-C4-B5-S6 29°; C4-B5-S6-H13 1° | 0.07 |
| 3 | C1-S2-C4-B5 -170°; S2-C4-B5-S6 140°; C4-B5-S6-H13 178° | 9.48 |
| 4 | C1-S2-C4-B5 -74°; S2-C4-B5-S6 -128°; C4-B5-S6-H13 3° | 10.77 |
| 5 | C1-S2-C4-B5 -56°; S2-C4-B5-S6 134°; C4-B5-S6-H13 179° | 10.98 |

### C[S@@](=O)CBS(C)(=O)=O

| conformer | shape | relative energy (kJ/mol) |
| --- | --- | --- |
| 1 | C1-S2-C4-B5 -53°; S2-C4-B5-S6 122°; C4-B5-S6-C7 -170° | 0.00 |
| 2 | C1-S2-C4-B5 53°; S2-C4-B5-S6 72°; C4-B5-S6-C7 166° | 3.15 |

### C[S@@](=O)CBc1ccc(C#N)cc1

| conformer | shape | relative energy (kJ/mol) |
| --- | --- | --- |
| 1 | C1-S2-C4-B5 -44°; S2-C4-B5-C6 -80°; C4-B5-C6-C7 -173° | 0.00 |
| 2 | C1-S2-C4-B5 176°; S2-C4-B5-C6 86°; C4-B5-C6-C7 170° | 1.52 |
| 3 | C1-S2-C4-B5 61°; S2-C4-B5-C6 -140°; C4-B5-C6-C7 -1° | 1.56 |
| 4 | C1-S2-C4-B5 56°; S2-C4-B5-C6 70°; C4-B5-C6-C7 1° | 2.31 |
| 5 | C1-S2-C4-B5 -168°; S2-C4-B5-C6 138°; C4-B5-C6-C7 0° | 2.62 |